## Computed reaction energies (isolated molecules, 298.15 K, ±3 kJ/mol)

reaction	type	ΔH (kJ/mol)
C#CC1N(P(C)C)C1(Cl)NC(C)=O + Cl -> C#CC1C(NC(C)=O)N1P(C)C + ClCl	reverse of the chlorination of a saturated carbon	108
C=CC1C(NC(C)=O)N1P(C)C -> C#CC1C(NC(C)=O)N1P(C)C + [H][H]	reverse of the hydrogenation of the C#C bond to C=C	178
C#C + CC(=O)NC1C(C)N1P(C)C -> C#CC1C(NC(C)=O)N1P(C)C + C	reverse of the exchange of groups with methane	-25
C#CC1C(NC=O)N1P(C)C + CC -> C#CC1C(NC(C)=O)N1P(C)C + C	reverse of the exchange of groups with methane	-39
C#CC1C(NC(C)=O)N1P(C)CCl + Cl -> C#CC1C(NC(C)=O)N1P(C)C + ClCl	reverse of the chlorination of a saturated carbon	108
C#CC1C(N)N1P(C)C + CC(=O)O -> C#CC1C(NC(C)=O)N1P(C)C + O	reverse of the hydrolysis of the C(=O)-N bond	-19